Proton affinities (computed, gas phase, 298.15 K, ±0.4 kcal/mol)

CC#CCC=NC:

ion formed: atom; proton affinity (kcal/mol)
CC#CCC=[NH+]C: N; 228.2

CCC(C)=NC:

CCC(C)=[NH+]C: N; 233.0

CCC(CCl)=NC:

CCC(CCl)=[NH+]C: N; 226.1

CCCC(C)=NC:

CCCC(C)=[NH+]C: N; 233.9

CCCC(O)=NC:

CCCC(O)=[NH+]C: N; 229.5

CCCC=NC:

CCCC=[NH+]C: N; 225.5

CN=C(Br)CC1CC1:

C[NH+]=C(Br)CC1CC1: N; 216.9

CN=C(C#N)CC1CC1:

C[NH+]=C(C#N)CC1CC1: N; 211.5
CN=C(C#[NH+])CC1CC1: N; 189.5